Conformers (calculated, isolated molecules, atoms numbered as in the SMILES, hydrogens last, ±0.1 kcal/mol):

F/C=C/[C@@H]1C[C@@H]1Cc1ccccc1

conformer  shape                                                   ΔE (kcal/mol)
1          C2-C3-C4-C5 -25°; C5-C6-C7-C8 -155°; C6-C7-C8-C9 -69°   0.00
2          C2-C3-C4-C5 -150°; C5-C6-C7-C8 -158°; C6-C7-C8-C9 98°   0.19
3          C2-C3-C4-C5 -149°; C5-C6-C7-C8 -154°; C6-C7-C8-C9 -73°  0.28
4          C2-C3-C4-C5 -27°; C5-C6-C7-C8 85°; C6-C7-C8-C9 89°      0.48
5          C2-C3-C4-C5 -29°; C5-C6-C7-C8 83°; C6-C7-C8-C9 79°      0.48

F/C=C\[C@@H]1C[C@H]1Cc1ccccc1

conformer  shape                                                  ΔE (kcal/mol)
1          C2-C3-C4-C5 -150°; C5-C6-C7-C8 159°; C6-C7-C8-C9 108°  0.00
2          C2-C3-C4-C5 -148°; C5-C6-C7-C8 156°; C6-C7-C8-C9 94°   0.01
3          C2-C3-C4-C5 -146°; C5-C6-C7-C8 -84°; C6-C7-C8-C9 -84°  0.19
4          C2-C3-C4-C5 148°; C5-C6-C7-C8 -88°; C6-C7-C8-C9 90°    2.34

FC[C@@H]1C[C@H]1/C=C/Br

conformer  shape                               ΔE (kcal/mol)
1          F1-C2-C3-C4 149°; C4-C5-C6-C7 -23°  0.00
2          F1-C2-C3-C4 151°; C4-C5-C6-C7 100°  0.23
3          F1-C2-C3-C4 -80°; C4-C5-C6-C7 94°   0.47
4          F1-C2-C3-C4 35°; C4-C5-C6-C7 -21°   0.65

FC[C@@H]1C[C@@H]1/C=C/C(F)F

conformer  shape                                                   ΔE (kcal/mol)
1          F1-C2-C3-C4 -86°; C4-C5-C6-C7 150°; C6-C7-C8-F9 -5°     0.00
2          F1-C2-C3-C4 151°; C4-C5-C6-C7 19°; C6-C7-C8-F9 -8°      0.17
3          F1-C2-C3-C4 156°; C4-C5-C6-C7 -112°; C6-C7-C8-F9 -120°  0.38
4          F1-C2-C3-C4 19°; C4-C5-C6-C7 149°; C6-C7-C8-F9 7°       0.47
5          F1-C2-C3-C4 -77°; C4-C5-C6-C7 20°; C6-C7-C8-F9 -6°      0.81